# Computed deprotonation enthalpy by substituent (isolated molecules, 298.15 K, from a machine-learned potential, ±0.018 eV)

substituent    molecule                         product                              deprotonation enthalpy (eV)
4-nitrophenyl  O=C(Cc1ccc([N+](=O)[O-])cc1)SCO  O=C([CH-]c1ccc([N+](=O)[O-])cc1)SCO  14.046
4-cyanophenyl  N#Cc1ccc(CC(=O)SCO)cc1           N#Cc1ccc([CH-]C(=O)SCO)cc1           14.151
mercapto       O=C(CS)SCO                       O=C([CH-]S)SCO                       14.857
oxiranyl       O=C(CC1CO1)SCO                   O=C([CH-]C1CO1)SCO                   14.897
fluoromethyl   O=C(CCF)SCO                      O=C([CH-]CF)SCO                      14.897
dimethylamino  CN(C)CC(=O)SCO                   CN(C)[CH-]C(=O)SCO                   15.258
H              CC(=O)SCO                        [CH2-]C(=O)SCO                       15.333